# Conformers (calculated, isolated molecules, atoms numbered as in the SMILES, hydrogens last, ±0.4 kJ/mol)

## FC(F)Nc1cncnn1

conformer  shape                               ΔE (kJ/mol)
1          F1-C2-N4-C5 50°; C2-N4-C5-C6 20°    0.0
2          F1-C2-N4-C5 80°; C2-N4-C5-C6 -167°  0.3
3          F1-C2-N4-C5 -176°; C2-N4-C5-C6 13°  4.5
4          F1-C2-N4-C5 53°; C2-N4-C5-C6 -168°  19.0

## NC/C=C/C(=O)Cc1ccccc1

conformer  shape                                                                                       ΔE (kJ/mol)
1          H14-N1-C2-C3 -176°; N1-C2-C3-C4 5°; C3-C4-C5-O6 3°; C4-C5-C7-C8 -66°; C5-C7-C8-C9 114°      0.0
2          H14-N1-C2-C3 59°; N1-C2-C3-C4 -1°; C3-C4-C5-O6 178°; C4-C5-C7-C8 74°; C5-C7-C8-C9 50°       0.2
3          H14-N1-C2-C3 174°; N1-C2-C3-C4 124°; C3-C4-C5-O6 -178°; C4-C5-C7-C8 -80°; C5-C7-C8-C9 -54°  1.1
4          H14-N1-C2-C3 175°; N1-C2-C3-C4 129°; C3-C4-C5-O6 -178°; C4-C5-C7-C8 80°; C5-C7-C8-C9 -120°  1.2
5          H14-N1-C2-C3 63°; N1-C2-C3-C4 116°; C3-C4-C5-O6 177°; C4-C5-C7-C8 75°; C5-C7-C8-C9 -131°    1.5